Electron affinities of radicals, computed (gas phase, 298.15 K, ±3 kJ/mol):

{"radical": "C#CC1(NC(=O)NC2(OCC)CCCCC2)C[N]NC1", "anion": "C#CC1(NC(=O)NC2(OCC)CCCCC2)C[N-]NC1", "electron_affinity_kj_per_mol": 79.9}
{"radical": "C#CC1(Cl)C[N]OC1", "anion": "C#CC1(Cl)C[N-]OC1", "electron_affinity_kj_per_mol": 99.2}
{"radical": "C#CC1([N]C)CCC1", "anion": "C#CC1([N-]C)CCC1", "electron_affinity_kj_per_mol": 104.3}
{"radical": "C#CC1(Cl)CC([N]O)(NC)CCC1(Cl)OC(F)(F)F", "anion": "C#CC1(Cl)CC([N-]O)(NC)CCC1(Cl)OC(F)(F)F", "electron_affinity_kj_per_mol": 120.0}
{"radical": "C#CC1(Cl)CC(NC)(N[O])CCC1(Cl)OC(F)(F)F", "anion": "C#CC1(Cl)CC(NC)(N[O-])CCC1(Cl)OC(F)(F)F", "electron_affinity_kj_per_mol": 121.8}
{"radical": "C#CC1(N(C)C(=O)N(C=O)c2cc(N[O])on2)CS1", "anion": "C#CC1(N(C)C(=O)N(C=O)c2cc(N[O-])on2)CS1", "electron_affinity_kj_per_mol": 206.2}
{"radical": "C#CC1(Cl)CC([N]C)(NO)CCC1(Cl)OC(F)(F)F", "anion": "C#CC1(Cl)CC([N-]C)(NO)CCC1(Cl)OC(F)(F)F", "electron_affinity_kj_per_mol": 207.1}
{"radical": "C#CC1(F)CC1C[O]", "anion": "C#CC1(F)CC1C[O-]", "electron_affinity_kj_per_mol": 210.2}
{"radical": "C#CC1([O])CCCC1", "anion": "C#CC1([O-])CCCC1", "electron_affinity_kj_per_mol": 219.9}
{"radical": "C#CC1(N(C)C(=O)N(C=O)c2cc([N]O)on2)CS1", "anion": "C#CC1(N(C)C(=O)N(C=O)c2cc([N-]O)on2)CS1", "electron_affinity_kj_per_mol": 235.6}
{"radical": "C#CC1(NC(=O)[CH]n2nc(O)c(Sc3ccccc3)n2)COSC1", "anion": "C#CC1(NC(=O)[CH-]n2nc(O)c(Sc3ccccc3)n2)COSC1", "electron_affinity_kj_per_mol": 237.7}
{"radical": "C#CC1(N(C)C2=NN=C[N]2)CC1F", "anion": "C#CC1(N(C)c2nnc[n-]2)CC1F", "electron_affinity_kj_per_mol": 272.2}
{"radical": "[C]#CC1(NC)CCC1", "anion": "[C-]#CC1(NC)CCC1", "electron_affinity_kj_per_mol": 294.6}
{"radical": "C#CC1([N]C(=O)NC2(OCC)CCCCC2)CNNC1", "anion": "C#CC1([N-]C(=O)NC2(OCC)CCCCC2)CNNC1", "electron_affinity_kj_per_mol": 297.4}
{"radical": "C#CC1(NC(=O)[N]C2(OCC)CCCCC2)CNNC1", "anion": "C#CC1(NC(=O)[N-]C2(OCC)CCCCC2)CNNC1", "electron_affinity_kj_per_mol": 298.0}
{"radical": "C#CC1(NC(=O)Cn2nc([O])c(Sc3ccccc3)n2)COSC1", "anion": "C#CC1(NC(=O)Cn2nc([O-])c(Sc3ccccc3)n2)COSC1", "electron_affinity_kj_per_mol": 307.7}
{"radical": "[C]#CC1(O)CCCC1", "anion": "[C-]#CC1(O)CCCC1", "electron_affinity_kj_per_mol": 313.7}
{"radical": "[C]#CC1(NC(=O)NC2(OCC)CCCCC2)CNNC1", "anion": "[C-]#CC1(NC(=O)NC2(OCC)CCCCC2)CNNC1", "electron_affinity_kj_per_mol": 331.8}
{"radical": "[C]#CC1(F)CC1CO", "anion": "[C-]#CC1(F)CC1CO", "electron_affinity_kj_per_mol": 344.3}
{"radical": "C#CC1([N]C(=O)c2cc(C#N)n(CO)c2)CCCC1OC(F)(F)F", "anion": "C#CC1([N-]C(=O)c2cc(C#N)n(CO)c2)CCCC1OC(F)(F)F", "electron_affinity_kj_per_mol": 351.1}
{"radical": "[C]#CC1(Cl)CNOC1", "anion": "[C-]#CC1(Cl)CNOC1", "electron_affinity_kj_per_mol": 359.4}
{"radical": "[C]#CC1(NC(=O)c2cc(C#N)n(CO)c2)CCCC1OC(F)(F)F", "anion": "[C-]#CC1(NC(=O)c2cc(C#N)n(CO)c2)CCCC1OC(F)(F)F", "electron_affinity_kj_per_mol": 361.1}
{"radical": "[C]#CC1(NC(=O)Cn2nc(O)c(Sc3ccccc3)n2)COSC1", "anion": "[C-]#CC1(NC(=O)Cn2nc(O)c(Sc3ccccc3)n2)COSC1", "electron_affinity_kj_per_mol": 364.8}
{"radical": "[C]#CC1(N(C)c2ccnnc2)CCSC1", "anion": "[C-]#CC1(N(C)c2ccnnc2)CCSC1", "electron_affinity_kj_per_mol": 366.7}
{"radical": "[C]#CC1(N(C)c2nnc[nH]2)CC1F", "anion": "[C-]#CC1(N(C)c2nnc[nH]2)CC1F", "electron_affinity_kj_per_mol": 376.3}
{"radical": "C#CC1([N]C(=O)Cn2nc(O)c(Sc3ccccc3)n2)COSC1", "anion": "C#CC1([N-]C(=O)Cn2nc(O)c(Sc3ccccc3)n2)COSC1", "electron_affinity_kj_per_mol": 376.6}
{"radical": "[C]#CC1(N(C)C(=O)N(C=O)c2cc(NO)on2)CS1", "anion": "[C-]#CC1(N(C)C(=O)N(C=O)c2cc(NO)on2)CS1", "electron_affinity_kj_per_mol": 389.9}
{"radical": "[C]#CC1(Cl)CC(NC)(NO)CCC1(Cl)OC(F)(F)F", "anion": "[C-]#CC1(Cl)CC(NC)(NO)CCC1(Cl)OC(F)(F)F", "electron_affinity_kj_per_mol": 390.7}